# Computed enthalpies of isomers (gas phase, 298.15 K)

## C13H17BrN6O2S (±0.014 eV)

isomer: ΔH relative to the lowest isomer listed (eV)
CCC[N@@]1[C@@H]2NCC[C@](Br)(C#CS(=O)(=O)Nc3nccnn3)[C@@H]21: 0.000
CCC[N@@]1[C@@H]2NCC[C@@](Br)(C#CS(=O)(=O)Nc3nccnn3)[C@@H]21: 0.030

## C11H12O2 (±0.02 eV)

O=C(O)C[C@@H]1CCc2ccccc21: 0.000
C=Cc1cccc(CCC(=O)O)c1: 0.650
COC(=O)c1ccc(C2CC2)cc1: 1.387
CC(=O)Oc1cccc(C2CC2)c1: 1.422
C=CC(=O)Cc1ccc(OC)cc1: 1.982
COc1ccc([C@@H]2C=C2CO)cc1: 3.937

## C14H13NOS (±0.012 eV)

C=C[C@@H](O/C=C\c1ccncc1)c1cccs1: 0.000
C=C[C@@H](O/C=C/c1ccncc1)c1cccs1: 0.011